Computed positions (bohr) and forces (hartree/bohr, ±0.00018), a distorted molecule. Atoms in the order of the SMILES, hydrogens last

## N[C@H]1N[C@H]1c1ccccc1

Energy above the relaxed shape: 0.0764 hartree

{"atoms": ["N", "C", "N", "C", "C", "C", "C", "C", "C", "C", "H", "H", "H", "H", "H", "H", "H", "H", "H", "H"],
 "positions": [[-4.635, -0.735, -0.977], [-3.231, 0.238, -2.814], [-2.04, 2.619, -3.066], [-0.542, 0.421, -2.846], [0.983, 0.142, -0.495], [2.234, -2.258, -0.097], [3.559, -2.633, 2.23], [3.376, -0.842, 4.157], [1.896, 1.214, 3.866], [0.825, 1.634, 1.436], [-6.364, 0.342, -0.891], [-3.767, -0.328, 0.693], [-4.134, -0.609, -4.925], [-1.964, 3.408, -4.812], [0.599, -0.059, -4.413], [2.424, -3.517, -1.634], [4.86, -4.374, 2.308], [4.201, -1.307, 5.819], [1.817, 2.528, 5.28], [-0.486, 3.408, 1.235]],
 "forces": [[-0.0718, 0.0229, 0.0745], [-0.0228, -0.0431, -0.1613], [-0.0086, 0.0561, 0.0119], [0.0582, -0.0032, 0.0181], [0.0036, -0.098, -0.043], [0.0222, 0.0385, 0.0358], [0.0033, -0.0294, -0.0513], [-0.0119, -0.0245, -0.0358], [0.001, -0.0114, -0.0568], [-0.0455, 0.1102, 0.0822], [0.0318, -0.0276, 0.0001], [-0.0031, -0.006, 0.0049], [0.028, 0.0257, 0.057], [-0.0079, -0.006, 0.0037], [0.0007, -0.0128, -0.0209], [0.0006, -0.0156, -0.0114], [-0.0254, 0.03, 0.0067], [0.0276, -0.0061, 0.0515], [-0.0098, 0.0329, 0.0322], [0.0298, -0.0327, 0.002]]}